Relaxed molecules: calculated positions (pm); atoms in the order of the SMILES, hydrogens last

## C=C(C)C(=C)CO/C=C\OC(F)(F)F

atom x y z
C1 -49.8 -126.8 224.8
C2 30.6 -134.2 117.7
C3 175.6 -169.4 134.1
C4 -19.3 -108.9 -18.5
C5 57.3 -125.5 -127.0
C6 -162.5 -63.7 -31.9
O7 -195.6 -18.8 -163.1
C8 -156.1 104.0 -201.7
C9 -85.7 199.4 -140.3
O10 -38.6 189.3 -9.6
C11 84.4 240.0 10.8
F12 115.6 220.6 137.5
F13 89.5 371.2 -14.5
F14 177.1 182.5 -65.3
H15 -11.0 -146.0 323.9
H16 -154.7 -102.3 217.9
H17 200.1 -261.6 81.3
H18 239.6 -90.7 94.1
H19 199.4 -183.0 239.3
H20 18.3 -106.7 -225.8
H21 160.0 -157.6 -119.0
H22 -230.1 -147.1 -13.7
H23 -184.7 14.8 40.0
H24 -191.5 126.8 -301.1
H25 -67.9 293.5 -189.9

Bonds of each atom but hydrogen, with their lengths:
C1: C2 134.1, H15 108.1, H16 107.9
C2: C1 134.1, C3 150.1, C4 147.2
C3: C2 150.1, H17 109.0, H18 109.0, H19 108.7
C4: C2 147.2, C5 133.8, C6 150.8
C5: C4 133.8, H20 107.9, H21 107.9
C6: C4 150.8, O7 142.6, H22 108.9, H23 108.7
O7: C6 142.6, C8 134.6
C8: O7 134.6, C9 133.5, H24 108.0
C9: C8 133.5, O10 139.3, H25 107.9
O10: C9 139.3, C11 134.6
C11: O10 134.6, F12 131.9, F13 133.7, F14 133.0
F12: C11 131.9
F13: C11 133.7
F14: C11 133.0

Angles: C1–C2–C3 120°, C1–C2–C4 122°, C3–C2–C4 118°, C2–C4–C5 122°, C2–C4–C6 117°, C5–C4–C6 121°, C4–C6–O7 113°, C6–O7–C8 119°, O7–C8–C9 132°, C8–C9–O10 124°, C9–O10–C11 115°, O10–C11–F12 108°, O10–C11–F13 112°, O10–C11–F14 113°, F12–C11–F13 108°, F12–C11–F14 109°, F13–C11–F14 107°

C8=C9 Z: O7 and O10 on the same side

## O[C@H]1N[C@H]1c1ccc(F)cc1

atom x y z
O1 100.4 -78.8 -241.5
C2 2.0 -160.7 -190.8
N3 32.5 -239.2 -72.9
C4 -69.6 -132.6 -63.5
C5 -34.7 -13.6 18.3
C6 -125.0 92.7 25.9
C7 -94.2 207.6 97.6
C8 28.4 214.4 161.5
F9 59.1 325.4 230.6
C10 120.0 111.1 156.8
C11 87.5 -3.5 84.6
H12 141.9 -32.4 -168.2
H13 -52.6 -207.1 -271.6
H14 -9.7 -331.1 -76.2
H15 -173.7 -162.3 -59.2
H16 -220.2 85.7 -25.0
H17 -162.8 290.6 104.3
H18 214.0 120.3 209.0
H19 156.2 -86.7 80.3

Bonds of each atom but hydrogen, with their lengths:
O1: C2 137.7, H12 96.2
C2: O1 137.7, N3 144.9, C4 148.7, H13 108.0
N3: C2 144.9, C4 147.9, H14 101.2
C4: C2 148.7, N3 147.9, C5 148.6, H15 108.3
C5: C4 148.6, C6 139.7, C11 139.4
C6: C5 139.7, C7 138.9, H16 108.2
C7: C6 138.9, C8 138.4, H17 107.9
C8: C7 138.4, F9 134.3, C10 138.1
F9: C8 134.3
C10: C8 138.1, C11 139.3, H18 107.9
C11: C5 139.4, C10 139.3, H19 108.0

Angles: O1–C2–N3 118°, O1–C2–C4 123°, N3–C2–C4 60°, C2–N3–C4 61°, C2–C4–N3 58°, C2–C4–C5 121°, N3–C4–C5 117°, C4–C5–C6 119°, C4–C5–C11 122°, C6–C5–C11 119°, C5–C6–C7 121°, C6–C7–C8 118°, C7–C8–F9 119°, C7–C8–C10 122°, F9–C8–C10 119°, C8–C10–C11 119°, C5–C11–C10 121°

## CC[C@H](CO)C[S@@](C)=O

atom x y z
C1 45.3 121.1 -244.8
C2 -72.0 47.7 -181.2
C3 -33.4 -50.6 -70.1
C4 -156.8 -131.4 -29.2
O5 -127.5 -249.4 41.7
C6 30.2 26.0 45.8
S7 94.9 -76.9 179.2
C8 167.4 57.3 273.2
O9 -21.9 -122.2 260.7
H10 93.5 189.9 -175.5
H11 120.7 50.6 -280.0
H12 12.0 179.7 -330.3
H13 -144.1 119.8 -141.9
H14 -124.2 -8.9 -258.5
H15 39.9 -121.5 -110.0
H16 -225.5 -67.1 27.1
H17 -208.1 -162.5 -120.2
H18 -107.4 -224.9 133.3
H19 115.8 84.0 11.0
H20 -42.1 93.6 92.6
H21 90.0 130.9 294.6
H22 249.7 101.2 217.2
H23 204.0 13.7 365.8

Bonds of each atom but hydrogen, with their lengths:
C1: C2 152.3, H10 108.9, H11 109.1, H12 108.9
C2: C1 152.3, C3 153.3, H13 109.3, H14 109.1
C3: C2 153.3, C4 153.1, C6 152.8, H15 109.5
C4: C3 153.1, O5 140.7, H16 109.7, H17 109.0
O5: C4 140.7, H18 96.9
C6: C3 152.8, S7 180.5, H19 109.1, H20 109.5
S7: C6 180.5, C8 179.2, O9 149.5
C8: S7 179.2, H21 108.9, H22 108.8, H23 108.7
O9: S7 149.5

Angles: C1–C2–C3 115°, C2–C3–C4 109°, C2–C3–C6 109°, C4–C3–C6 113°, C3–C4–O5 114°, C3–C6–S7 115°, C6–S7–C8 96°, C6–S7–O9 107°, C8–S7–O9 105°

C3 [C@H]: H15, C4, C6 anticlockwise seen from C2

## CN(C)CNC(=O)CC(C)(C)C

atom x y z
C1 96.4 274.0 25.3
N2 68.0 277.9 -117.1
C3 -72.9 301.0 -141.9
C4 118.1 162.2 -187.1
N5 58.3 34.0 -151.2
C6 116.2 -51.4 -62.0
O7 220.4 -24.7 -4.6
C8 42.1 -181.3 -38.4
C9 -45.7 -182.4 88.4
C10 -157.4 -79.0 77.1
C11 38.0 -154.3 212.9
C12 -107.7 -321.6 99.8
H13 202.4 255.7 41.1
H14 69.6 370.0 69.3
H15 40.4 195.4 77.7
H16 -137.5 222.9 -99.3
H17 -91.0 306.5 -249.3
H18 -102.0 396.1 -97.5
H19 102.1 177.4 -293.7
H20 224.6 153.0 -167.3
H21 -27.1 5.3 -195.3
H22 -20.7 -205.4 -124.5
H23 118.0 -258.9 -29.2
H24 -117.7 22.4 71.5
H25 -218.6 -96.7 -11.7
H26 -222.8 -84.4 164.2
H27 -24.8 -160.7 301.8
H28 83.4 -55.4 209.2
H29 118.7 -227.0 222.7
H30 -30.4 -397.9 109.2
H31 -171.9 -327.5 187.8
H32 -168.3 -344.9 12.1

Bonds of each atom but hydrogen, with their lengths:
C1: N2 145.3, H13 108.7, H14 109.0, H15 109.8
N2: C1 145.3, C3 144.9, C4 144.2
C3: N2 144.9, H16 109.9, H17 109.1, H18 108.9
C4: N2 144.2, N5 145.9, H19 108.9, H20 108.7
N5: C4 145.9, C6 136.4, H21 100.3
C6: N5 136.4, O7 121.9, C8 151.4
O7: C6 121.9
C8: C6 151.4, C9 154.2, H22 109.3, H23 108.9
C9: C8 154.2, C10 152.6, C11 152.6, C12 152.8
C10: C9 152.6, H24 109.0, H25 109.3, H26 109.1
C11: C9 152.6, H27 109.0, H28 108.9, H29 109.1
C12: C9 152.8, H30 109.0, H31 109.1, H32 109.1

Angles: C1–N2–C3 111°, C1–N2–C4 113°, C3–N2–C4 112°, N2–C4–N5 116°, C4–N5–C6 122°, N5–C6–O7 122°, N5–C6–C8 116°, O7–C6–C8 122°, C6–C8–C9 114°, C8–C9–C10 111°, C8–C9–C11 111°, C8–C9–C12 107°, C10–C9–C11 110°, C10–C9–C12 109°, C11–C9–C12 109°

## COC/C=C/C=C/C=C\c1ccco1

atom x y z
C1 -287.7 -100.2 -392.6
O2 -316.9 36.8 -408.2
C3 -298.6 109.8 -288.0
C4 -154.6 122.4 -250.1
C5 -103.7 79.7 -133.5
C6 35.5 92.5 -96.7
C7 86.0 49.6 20.9
C8 225.8 63.7 53.9
C9 288.8 25.8 167.4
C10 235.6 -37.9 285.0
C11 298.5 -74.3 400.7
C12 199.5 -133.4 484.6
C13 83.6 -128.8 414.3
O14 103.3 -71.1 292.7
H15 -353.2 -145.8 -317.6
H16 -183.9 -116.5 -362.5
H17 -305.2 -147.5 -488.8
H18 -354.8 62.9 -206.3
H19 -341.7 207.9 -307.4
H20 -89.3 168.3 -323.7
H21 -169.6 32.8 -61.1
H22 101.8 139.2 -169.0
H23 20.0 3.4 93.1
H24 287.2 110.6 -22.1
H25 395.0 45.0 174.5
H26 403.0 -60.2 422.1
H27 212.3 -173.8 583.3
H28 -16.7 -160.8 435.1

Bonds of each atom but hydrogen, with their lengths:
C1: O2 140.9, H15 109.5, H16 109.3, H17 108.6
O2: C1 140.9, C3 141.8
C3: O2 141.8, C4 149.4, H18 109.7, H19 108.9
C4: C3 149.4, C5 134.2, H20 108.6
C5: C4 134.2, C6 144.6, H21 108.6
C6: C5 144.6, C7 135.0, H22 108.6
C7: C6 135.0, C8 144.3, H23 108.2
C8: C7 144.3, C9 135.2, H24 108.4
C9: C8 135.2, C10 143.9, H25 108.2
C10: C9 143.9, C11 136.6, O14 136.6
C11: C10 136.6, C12 142.6, H26 107.6
C12: C11 142.6, C13 135.6, H27 107.4
C13: C12 135.6, O14 136.0, H28 107.3
O14: C10 136.6, C13 136.0

Angles: C1–O2–C3 112°, O2–C3–C4 113°, C3–C4–C5 124°, C4–C5–C6 124°, C5–C6–C7 124°, C6–C7–C8 122°, C7–C8–C9 128°, C8–C9–C10 130°, C9–C10–C11 130°, C9–C10–O14 121°, C11–C10–O14 109°, C10–C11–C12 107°, C11–C12–C13 106°, C12–C13–O14 111°, C10–O14–C13 107°

C4=C5 E: C3 and C6 on opposite sides
C6=C7 E: C5 and C8 on opposite sides
C8=C9 Z: C7 and C10 on the same side

## C=C[C@H](COC)O/C=C\O

atom x y z
C1 296.2 -109.3 46.2
C2 167.0 -139.5 35.4
C3 60.7 -38.7 5.7
C4 -41.2 -28.4 116.8
O5 -129.5 77.0 84.5
C6 -236.0 87.5 176.6
O7 -12.8 -77.2 -111.2
C8 26.4 -14.8 -228.0
C9 -30.3 101.1 -262.5
O10 -121.4 167.7 -188.6
H11 331.0 -7.6 33.6
H12 370.3 -185.0 67.4
H13 133.2 -241.9 46.4
H14 105.4 59.7 -10.5
H15 8.8 -8.1 212.2
H16 -96.0 -122.9 124.9
H17 -298.1 170.7 145.0
H18 -198.3 106.9 277.4
H19 -295.6 -4.1 178.0
H20 99.3 -64.9 -289.8
H21 -5.8 149.9 -355.7
H22 -133.3 121.7 -103.8

Bonds of each atom but hydrogen, with their lengths:
C1: C2 133.1, H11 108.2, H12 108.0
C2: C1 133.1, C3 149.5, H13 108.4
C3: C2 149.5, C4 151.1, O7 143.4, H14 109.3
C4: C3 151.1, O5 141.2, H15 109.6, H16 109.5
O5: C4 141.2, C6 141.2
C6: O5 141.2, H17 108.5, H18 109.4, H19 109.3
O7: C3 143.4, C8 138.1
C8: O7 138.1, C9 133.6, H20 107.9
C9: C8 133.6, O10 134.9, H21 108.0
O10: C9 134.9, H22 97.2

Angles: C1–C2–C3 124°, C2–C3–C4 112°, C2–C3–O7 110°, C4–C3–O7 106°, C3–C4–O5 108°, C4–O5–C6 112°, C3–O7–C8 115°, O7–C8–C9 119°, C8–C9–O10 125°

C3 [C@H]: H14, C4, O7 anticlockwise seen from C2
C8=C9 Z: O7 and O10 on the same side

## CS[C@H]1CCC=C1c1ccc(N)cc1

atom x y z
C1 -98.3 -141.4 -255.3
S2 -135.1 -214.1 -94.8
C3 26.7 -198.0 -12.5
C4 141.3 -277.3 -78.4
C5 228.7 -173.2 -150.5
C6 187.1 -44.0 -86.9
C7 76.9 -55.5 -11.0
C8 7.4 52.4 60.3
C9 29.8 186.8 28.8
C10 -34.0 289.0 97.2
C11 -124.0 260.0 200.0
N12 -184.6 362.9 272.5
C13 -147.9 126.4 231.8
C14 -83.7 24.8 162.6
H15 -191.6 -141.7 -311.1
H16 -24.7 -200.4 -309.6
H17 -63.5 -38.9 -244.4
H18 5.8 -235.5 87.8
H19 103.5 -355.2 -144.4
H20 199.8 -325.6 -0.1
H21 210.3 -171.3 -258.3
H22 335.1 -193.4 -137.5
H23 241.0 48.4 -102.9
H24 97.5 212.3 -51.6
H25 -14.6 392.1 70.6
H26 -193.5 449.4 222.0
H27 -271.6 336.9 316.0
H28 -217.5 102.0 311.0
H29 -105.9 -77.7 188.8

Bonds of each atom but hydrogen, with their lengths:
C1: S2 180.0, H15 108.7, H16 108.8, H17 108.8
S2: C1 180.0, C3 182.2
C3: S2 182.2, C4 154.2, C7 151.1, H18 109.1
C4: C3 154.2, C5 153.9, H19 108.9, H20 109.0
C5: C4 153.9, C6 149.9, H21 109.4, H22 109.1
C6: C5 149.9, C7 134.3, H23 108.2
C7: C3 151.1, C6 134.3, C8 146.8
C8: C7 146.8, C9 139.8, C14 139.7
C9: C8 139.8, C10 138.5, H24 108.2
C10: C9 138.5, C11 139.7, H25 108.2
C11: C10 139.7, N12 139.7, C13 139.4
N12: C11 139.7, H26 100.6, H27 100.7
C13: C11 139.4, C14 138.7, H28 108.2
C14: C8 139.7, C13 138.7, H29 108.1

Angles: C1–S2–C3 101°, S2–C3–C4 115°, S2–C3–C7 113°, C4–C3–C7 104°, C3–C4–C5 106°, C4–C5–C6 103°, C5–C6–C7 113°, C3–C7–C6 110°, C3–C7–C8 123°, C6–C7–C8 127°, C7–C8–C9 121°, C7–C8–C14 121°, C9–C8–C14 117°, C8–C9–C10 122°, C9–C10–C11 120°, C10–C11–N12 121°, C10–C11–C13 119°, N12–C11–C13 121°, C11–C13–C14 121°, C8–C14–C13 121°